**Conformers, computed (isolated molecules, atoms numbered as in the SMILES, hydrogens last, machine-learned potential, ±0.4 kJ/mol)**

CS(=O)(=O)/C=C\C=N/[N+](=O)[O-]:

conformer: shape | energy above the lowest (kJ/mol)
1: C1-S2-C5-C6 -114°; C5-C6-C7-N8 178°; C7-N8-N9-O10 -91° | 0.00
2: C1-S2-C5-C6 -99°; C5-C6-C7-N8 108°; C7-N8-N9-O10 91° | 3.75
3: C1-S2-C5-C6 -180°; C5-C6-C7-N8 -180°; C7-N8-N9-O10 92° | 6.31

CS(=O)(=O)/C=C/C=N\c1ccc(Cl)cc1:

1: C1-S2-C5-C6 -116°; C5-C6-C7-N8 -176°; C7-N8-C9-C10 58° | 0.00
2: C1-S2-C5-C6 113°; C5-C6-C7-N8 179°; C7-N8-C9-C10 94° | 1.28
3: C1-S2-C5-C6 118°; C5-C6-C7-N8 42°; C7-N8-C9-C10 -117° | 9.11
4: C1-S2-C5-C6 -118°; C5-C6-C7-N8 22°; C7-N8-C9-C10 72° | 11.83
5: C1-S2-C5-C6 179°; C5-C6-C7-N8 -180°; C7-N8-C9-C10 -92° | 15.47

CS(=O)(=O)/C=C\C=N/c1ccc(Cl)cc1:

1: C1-S2-C5-C6 107°; C5-C6-C7-N8 172°; C7-N8-C9-C10 -60° | 0.00
2: C1-S2-C5-C6 115°; C5-C6-C7-N8 170°; C7-N8-C9-C10 126° | 0.02
3: C1-S2-C5-C6 112°; C5-C6-C7-N8 -176°; C7-N8-C9-C10 70° | 1.52